**Computed isomers (isolated molecules, 298.15 K)**

C8H17NSi (±0.8 kJ/mol):

isomer,ΔH relative to the lowest isomer listed (kJ/mol)
C=CC/C=N\C[Si](C)(C)C,12
C=CC/C=N/C[Si](C)(C)C,0

C9H5F4N (±3 kJ/mol):

isomer,ΔH relative to the lowest isomer listed (kJ/mol)
Fc1c[nH]c2cc(C(F)(F)F)ccc12,26
Fc1ccc2c(C(F)(F)F)c[nH]c2c1,0

C6H11NO5 (±0.9 kJ/mol):

isomer,ΔH relative to the lowest isomer listed (kJ/mol)
CC(=O)O[C@H](O)[C@H](O)CC(N)=O,2
CC(=O)O[C@H](O)[C@@H](O)CC(N)=O,0

C17H29N3O3S (±1.4 kJ/mol):

isomer,ΔH relative to the lowest isomer listed (kJ/mol)
C[C@H]1CC[C@@]2(S(=O)(=O)N[C@H]3CCCCCN3)OCC[C@H](C#N)[C@@H]2C1,27
C[C@H]1CC[C@]2(S(=O)(=O)N[C@@H]3CCCCCN3)OCC[C@@H](C#N)[C@H]2C1,18
C[C@H]1CC[C@@]2(S(=O)(=O)N[C@H]3CCCCCN3)OCC[C@@H](C#N)[C@H]2C1,1
C[C@H]1CC[C@@]2(S(=O)(=O)N[C@H]3CCCCCN3)OCC[C@@H](C#N)[C@@H]2C1,0

C8H18NP (±1.9 kJ/mol):

isomer,ΔH relative to the lowest isomer listed (kJ/mol)
CP(C)[C@@H]1C[C@@](C)(CN)C1,92
CP(C)CC1CCNCC1,30
CP(C)[C@H]1CCC[C@@H]1CN,28
C[C@H]1CCCN(P(C)C)C1,0

C8H7N5O2 (±1 kJ/mol):

isomer,ΔH relative to the lowest isomer listed (kJ/mol)
CC(=O)n1nnc2nccc(/C=N\O)c21,9
CC(=O)n1nnc2nccc(/C=N/O)c21,0

C5H5NS (±1.4 kJ/mol):

isomer,ΔH relative to the lowest isomer listed (kJ/mol)
N#CCC#CCS,200
C#CCCN=C=S,196
c1nsc2c1CC2,157
C=Cc1cscn1,50
Sc1ccccn1,0

C7H13FO (±0.8 kJ/mol):

isomer,ΔH relative to the lowest isomer listed (kJ/mol)
OC[C@H]1CC[C@@H](CF)C1,0
OC[C@H]1CC[C@H](CF)C1,0